# Bond strengths, computed (isolated molecules, 298.15 K, some bonds left out, machine-learned potential, ±0.7 kcal/mol)

## C#Cc1cc(S)cc(S(N)(=O)=O)c1

{"bond": "N-S", "radicals_formed": "C#Cc1cc(S)cc([S](=O)=O)c1 + amino radical, [NH2]", "bond_dissociation_enthalpy_kcal_per_mol": 76.7}
{"bond": "S-H", "radicals_formed": "C#Cc1cc([S])cc(S(N)(=O)=O)c1 + hydrogen atom, [H]", "bond_dissociation_enthalpy_kcal_per_mol": 81.9}
{"bond": "C-S", "radicals_formed": "C#Cc1c[c]cc(S)c1 + N[S](=O)=O", "bond_dissociation_enthalpy_kcal_per_mol": 83.8}
{"bond": "C-S", "radicals_formed": "C#Cc1c[c]cc(S(N)(=O)=O)c1 + sulfanyl radical, [SH]", "bond_dissociation_enthalpy_kcal_per_mol": 87.8}
{"bond": "N-H", "radicals_formed": "C#Cc1cc(S)cc(S([NH])(=O)=O)c1 + hydrogen atom, [H]", "bond_dissociation_enthalpy_kcal_per_mol": 106.1}
{"bond": "C-H", "radicals_formed": "C#Cc1cc(S)[c]c(S(N)(=O)=O)c1 + hydrogen atom, [H]", "bond_dissociation_enthalpy_kcal_per_mol": 114.7}
{"bond": "C-H", "radicals_formed": "C#Cc1[c]c(S)cc(S(N)(=O)=O)c1 + hydrogen atom, [H]", "bond_dissociation_enthalpy_kcal_per_mol": 114.9}
{"bond": "C-H", "radicals_formed": "C#Cc1[c]c(S(N)(=O)=O)cc(S)c1 + hydrogen atom, [H]", "bond_dissociation_enthalpy_kcal_per_mol": 116.1}
{"bond": "C-H", "radicals_formed": "[C]#Cc1cc(S)cc(S(N)(=O)=O)c1 + hydrogen atom, [H]", "bond_dissociation_enthalpy_kcal_per_mol": 132.1}
{"bond": "C-C", "radicals_formed": "[C]#C + NS(=O)(=O)c1c[c]cc(S)c1", "bond_dissociation_enthalpy_kcal_per_mol": 139.4}

## C#Cc1cc2c(cc1CNC(C)=O)OCN2

{"bond": "N-H", "radicals_formed": "C#Cc1cc2c(cc1CNC(C)=O)OC[N]2 + hydrogen atom, [H]", "bond_dissociation_enthalpy_kcal_per_mol": 77.0}
{"bond": "C-N", "radicals_formed": "C#Cc1cc2c(cc1[CH2])OCN2 + CC([NH])=O", "bond_dissociation_enthalpy_kcal_per_mol": 83.3}
{"bond": "C-H", "radicals_formed": "C#Cc1cc2c(cc1[CH]NC(C)=O)OCN2 + hydrogen atom, [H]", "bond_dissociation_enthalpy_kcal_per_mol": 83.3}
{"bond": "C-C", "radicals_formed": "C#Cc1cc2c(cc1CN[C]=O)OCN2 + methyl radical, [CH3]", "bond_dissociation_enthalpy_kcal_per_mol": 88.6}
{"bond": "C-H", "radicals_formed": "C#Cc1cc2c(cc1CNC(C)=O)O[CH]N2 + hydrogen atom, [H]", "bond_dissociation_enthalpy_kcal_per_mol": 89.7}
{"bond": "C-N", "radicals_formed": "C#Cc1cc2c(cc1C[NH])OCN2 + acetyl radical, C[C]=O", "bond_dissociation_enthalpy_kcal_per_mol": 97.8}
{"bond": "C-H", "radicals_formed": "C#Cc1cc2c(cc1CNC([CH2])=O)OCN2 + hydrogen atom, [H]", "bond_dissociation_enthalpy_kcal_per_mol": 98.4}
{"bond": "C-C", "radicals_formed": "C#Cc1[c]cc2c(c1)NCO2 + [CH2]NC(C)=O", "bond_dissociation_enthalpy_kcal_per_mol": 99.4}
{"bond": "N-H", "radicals_formed": "C#Cc1cc2c(cc1C[N]C(C)=O)OCN2 + hydrogen atom, [H]", "bond_dissociation_enthalpy_kcal_per_mol": 109.1}
{"bond": "C-H", "radicals_formed": "C#Cc1[c]c2c(cc1CNC(C)=O)OCN2 + hydrogen atom, [H]", "bond_dissociation_enthalpy_kcal_per_mol": 115.2}
{"bond": "C-H", "radicals_formed": "C#Cc1cc2c([c]c1CNC(C)=O)OCN2 + hydrogen atom, [H]", "bond_dissociation_enthalpy_kcal_per_mol": 116.1}
{"bond": "C-H", "radicals_formed": "[C]#Cc1cc2c(cc1CNC(C)=O)OCN2 + hydrogen atom, [H]", "bond_dissociation_enthalpy_kcal_per_mol": 124.4}
{"bond": "C-C", "radicals_formed": "[C]#C + CC(=O)NCc1[c]cc2c(c1)OCN2", "bond_dissociation_enthalpy_kcal_per_mol": 141.9}

## C#Cc1cc2cc(CCl)ccc2cc1Cn1cncn1

{"bond": "C-Cl", "radicals_formed": "C#Cc1cc2cc([CH2])ccc2cc1Cn1cncn1 + chlorine atom, [Cl]", "bond_dissociation_enthalpy_kcal_per_mol": 70.7}
{"bond": "C-N", "radicals_formed": "C#Cc1cc2cc(CCl)ccc2cc1[CH2] + C1=NC=N[N]1", "bond_dissociation_enthalpy_kcal_per_mol": 83.2}
{"bond": "C-H", "radicals_formed": "C#Cc1cc2cc(CCl)ccc2cc1[CH]n1cncn1 + hydrogen atom, [H]", "bond_dissociation_enthalpy_kcal_per_mol": 84.7}
{"bond": "C-H", "radicals_formed": "C#Cc1cc2cc([CH]Cl)ccc2cc1Cn1cncn1 + hydrogen atom, [H]", "bond_dissociation_enthalpy_kcal_per_mol": 86.0}
{"bond": "C-C", "radicals_formed": "C#Cc1[c]cc2ccc(CCl)cc2c1 + [CH2]n1cncn1", "bond_dissociation_enthalpy_kcal_per_mol": 99.7}
{"bond": "C-C", "radicals_formed": "C#Cc1cc2c[c]ccc2cc1Cn1cncn1 + [CH2]Cl", "bond_dissociation_enthalpy_kcal_per_mol": 101.2}
{"bond": "C-H", "radicals_formed": "C#Cc1cc2cc(CCl)[c]cc2cc1Cn1cncn1 + hydrogen atom, [H]", "bond_dissociation_enthalpy_kcal_per_mol": 113.5}
{"bond": "C-H", "radicals_formed": "C#Cc1cc2[c]c(CCl)ccc2cc1Cn1cncn1 + hydrogen atom, [H]", "bond_dissociation_enthalpy_kcal_per_mol": 113.7}
{"bond": "C-H", "radicals_formed": "C#Cc1cc2cc(CCl)c[c]c2cc1Cn1cncn1 + hydrogen atom, [H]", "bond_dissociation_enthalpy_kcal_per_mol": 113.8}
{"bond": "C-H", "radicals_formed": "C#Cc1cc2cc(CCl)ccc2[c]c1Cn1cncn1 + hydrogen atom, [H]", "bond_dissociation_enthalpy_kcal_per_mol": 114.2}
{"bond": "C-H", "radicals_formed": "C#Cc1[c]c2cc(CCl)ccc2cc1Cn1cncn1 + hydrogen atom, [H]", "bond_dissociation_enthalpy_kcal_per_mol": 114.5}
{"bond": "C-H", "radicals_formed": "C#Cc1cc2cc(CCl)ccc2cc1Cn1cn[c]n1 + hydrogen atom, [H]", "bond_dissociation_enthalpy_kcal_per_mol": 118.5}
{"bond": "C-H", "radicals_formed": "C#Cc1cc2cc(CCl)ccc2cc1Cn1[c]ncn1 + hydrogen atom, [H]", "bond_dissociation_enthalpy_kcal_per_mol": 118.6}
{"bond": "C-H", "radicals_formed": "[C]#Cc1cc2cc(CCl)ccc2cc1Cn1cncn1 + hydrogen atom, [H]", "bond_dissociation_enthalpy_kcal_per_mol": 129.6}
{"bond": "C-C", "radicals_formed": "[C]#C + ClCc1ccc2cc(Cn3cncn3)[c]cc2c1", "bond_dissociation_enthalpy_kcal_per_mol": 140.8}

## C#Cc1cc2ccccc2c2[nH]ncc12

{"bond": "N-H", "radicals_formed": "C#Cc1cc2ccccc2c2c1C=N[N]2 + hydrogen atom, [H]", "bond_dissociation_enthalpy_kcal_per_mol": 101.4}
{"bond": "C-H", "radicals_formed": "C#Cc1cc2ccc[c]c2c2[nH]ncc12 + hydrogen atom, [H]", "bond_dissociation_enthalpy_kcal_per_mol": 112.5}
{"bond": "C-H", "radicals_formed": "C#Cc1cc2c[c]ccc2c2[nH]ncc12 + hydrogen atom, [H]", "bond_dissociation_enthalpy_kcal_per_mol": 113.1}
{"bond": "C-H", "radicals_formed": "C#Cc1cc2cc[c]cc2c2[nH]ncc12 + hydrogen atom, [H]", "bond_dissociation_enthalpy_kcal_per_mol": 113.1}
{"bond": "C-H", "radicals_formed": "C#Cc1cc2[c]cccc2c2[nH]ncc12 + hydrogen atom, [H]", "bond_dissociation_enthalpy_kcal_per_mol": 113.3}
{"bond": "C-H", "radicals_formed": "C#Cc1[c]c2ccccc2c2[nH]ncc12 + hydrogen atom, [H]", "bond_dissociation_enthalpy_kcal_per_mol": 114.9}
{"bond": "C-H", "radicals_formed": "C#Cc1cc2ccccc2c2[nH]n[c]c12 + hydrogen atom, [H]", "bond_dissociation_enthalpy_kcal_per_mol": 118.2}
{"bond": "C-C", "radicals_formed": "[C]#C + [c]1cc2ccccc2c2[nH]ncc12", "bond_dissociation_enthalpy_kcal_per_mol": 141.0}

## C#Cc1cc2ccccc2cc1OC(F)(F)F

{"bond": "C-O", "radicals_formed": "C#Cc1cc2ccccc2cc1[O] + F[C](F)F", "bond_dissociation_enthalpy_kcal_per_mol": 78.8}
{"bond": "C-O", "radicals_formed": "C#Cc1[c]cc2ccccc2c1 + [O]C(F)(F)F", "bond_dissociation_enthalpy_kcal_per_mol": 110.4}
{"bond": "C-H", "radicals_formed": "C#Cc1cc2cc[c]cc2cc1OC(F)(F)F + hydrogen atom, [H]", "bond_dissociation_enthalpy_kcal_per_mol": 113.1}
{"bond": "C-H", "radicals_formed": "C#Cc1cc2c[c]ccc2cc1OC(F)(F)F + hydrogen atom, [H]", "bond_dissociation_enthalpy_kcal_per_mol": 113.1}
{"bond": "C-H", "radicals_formed": "C#Cc1cc2[c]cccc2cc1OC(F)(F)F + hydrogen atom, [H]", "bond_dissociation_enthalpy_kcal_per_mol": 113.5}
{"bond": "C-H", "radicals_formed": "C#Cc1cc2ccc[c]c2cc1OC(F)(F)F + hydrogen atom, [H]", "bond_dissociation_enthalpy_kcal_per_mol": 113.5}
{"bond": "C-H", "radicals_formed": "C#Cc1[c]c2ccccc2cc1OC(F)(F)F + hydrogen atom, [H]", "bond_dissociation_enthalpy_kcal_per_mol": 114.8}
{"bond": "C-H", "radicals_formed": "C#Cc1cc2ccccc2[c]c1OC(F)(F)F + hydrogen atom, [H]", "bond_dissociation_enthalpy_kcal_per_mol": 115.6}
{"bond": "C-F", "radicals_formed": "C#Cc1cc2ccccc2cc1O[C](F)F + fluorine atom, [F]", "bond_dissociation_enthalpy_kcal_per_mol": 127.2}
{"bond": "C-H", "radicals_formed": "[C]#Cc1cc2ccccc2cc1OC(F)(F)F + hydrogen atom, [H]", "bond_dissociation_enthalpy_kcal_per_mol": 131.3}
{"bond": "C-C", "radicals_formed": "[C]#C + FC(F)(F)Oc1[c]cc2ccccc2c1", "bond_dissociation_enthalpy_kcal_per_mol": 140.3}

## C#Cc1ccc(C(=O)O)nc1OCc1cc[nH]c1Cc1cocn1

{"bond": "C-O", "radicals_formed": "C#Cc1ccc(C(=O)O)nc1[O] + [CH2]c1cc[nH]c1Cc1cocn1", "bond_dissociation_enthalpy_kcal_per_mol": 63.9}
{"bond": "C-H", "radicals_formed": "C#Cc1ccc(C(=O)O)nc1OCc1cc[nH]c1[CH]c1cocn1 + hydrogen atom, [H]", "bond_dissociation_enthalpy_kcal_per_mol": 77.3}
{"bond": "C-H", "radicals_formed": "C#Cc1ccc(C(=O)O)nc1O[CH]c1cc[nH]c1Cc1cocn1 + hydrogen atom, [H]", "bond_dissociation_enthalpy_kcal_per_mol": 87.9}
{"bond": "N-H", "radicals_formed": "C#Cc1ccc(C(=O)O)nc1OCC1=C(Cc2cocn2)[N]C=C1 + hydrogen atom, [H]", "bond_dissociation_enthalpy_kcal_per_mol": 93.4}
{"bond": "C-C", "radicals_formed": "C#Cc1ccc(C(=O)O)nc1OCc1cc[nH]c1[CH2] + [c]1cocn1", "bond_dissociation_enthalpy_kcal_per_mol": 98.1}
{"bond": "C-C", "radicals_formed": "C#Cc1cc[c]nc1OCc1cc[nH]c1Cc1cocn1 + O=[C]O", "bond_dissociation_enthalpy_kcal_per_mol": 102.4}
{"bond": "C-C", "radicals_formed": "C#Cc1ccc(C(=O)O)nc1OCc1[c][nH]cc1 + [CH2]c1cocn1", "bond_dissociation_enthalpy_kcal_per_mol": 103.6}
{"bond": "C-O", "radicals_formed": "C#Cc1[c]nc(C(=O)O)cc1 + [O]Cc1cc[nH]c1Cc1cocn1", "bond_dissociation_enthalpy_kcal_per_mol": 107.8}
{"bond": "O-H", "radicals_formed": "C#Cc1ccc(C([O])=O)nc1OCc1cc[nH]c1Cc1cocn1 + hydrogen atom, [H]", "bond_dissociation_enthalpy_kcal_per_mol": 110.2}
{"bond": "C-C", "radicals_formed": "C#Cc1ccc(C(=O)O)nc1O[CH2] + [c]1cc[nH]c1Cc1cocn1", "bond_dissociation_enthalpy_kcal_per_mol": 110.6}
{"bond": "C-O", "radicals_formed": "C#Cc1ccc([C]=O)nc1OCc1cc[nH]c1Cc1cocn1 + hydroxyl radical, [OH]", "bond_dissociation_enthalpy_kcal_per_mol": 111.1}
{"bond": "C-H", "radicals_formed": "C#Cc1[c]cc(C(=O)O)nc1OCc1cc[nH]c1Cc1cocn1 + hydrogen atom, [H]", "bond_dissociation_enthalpy_kcal_per_mol": 114.1}
{"bond": "C-H", "radicals_formed": "C#Cc1c[c]c(C(=O)O)nc1OCc1cc[nH]c1Cc1cocn1 + hydrogen atom, [H]", "bond_dissociation_enthalpy_kcal_per_mol": 115.6}
{"bond": "C-H", "radicals_formed": "C#Cc1ccc(C(=O)O)nc1OCc1cc[nH]c1Cc1co[c]n1 + hydrogen atom, [H]", "bond_dissociation_enthalpy_kcal_per_mol": 119.1}
{"bond": "C-H", "radicals_formed": "C#Cc1ccc(C(=O)O)nc1OCc1[c]c[nH]c1Cc1cocn1 + hydrogen atom, [H]", "bond_dissociation_enthalpy_kcal_per_mol": 119.6}
{"bond": "C-H", "radicals_formed": "C#Cc1ccc(C(=O)O)nc1OCc1c[c][nH]c1Cc1cocn1 + hydrogen atom, [H]", "bond_dissociation_enthalpy_kcal_per_mol": 120.0}
{"bond": "C-H", "radicals_formed": "C#Cc1ccc(C(=O)O)nc1OCc1cc[nH]c1Cc1[c]ocn1 + hydrogen atom, [H]", "bond_dissociation_enthalpy_kcal_per_mol": 122.5}
{"bond": "C-H", "radicals_formed": "[C]#Cc1ccc(C(=O)O)nc1OCc1cc[nH]c1Cc1cocn1 + hydrogen atom, [H]", "bond_dissociation_enthalpy_kcal_per_mol": 129.6}
{"bond": "C-C", "radicals_formed": "[C]#C + O=C(O)c1cc[c]c(OCc2cc[nH]c2Cc2cocn2)n1", "bond_dissociation_enthalpy_kcal_per_mol": 142.1}

## C#Cc1ccc(C(C)c2ccnnn2)cc1Oc1cnc[nH]1

{"bond": "C-O", "radicals_formed": "C#Cc1[c]cc(C(C)c2ccnnn2)cc1 + [O]c1cnc[nH]1", "bond_dissociation_enthalpy_kcal_per_mol": 64.1}
{"bond": "C-C", "radicals_formed": "C#Cc1ccc([CH]c2ccnnn2)cc1Oc1cnc[nH]1 + methyl radical, [CH3]", "bond_dissociation_enthalpy_kcal_per_mol": 72.6}
{"bond": "C-H", "radicals_formed": "C#Cc1ccc([C](C)c2ccnnn2)cc1Oc1cnc[nH]1 + hydrogen atom, [H]", "bond_dissociation_enthalpy_kcal_per_mol": 81.1}
{"bond": "C-O", "radicals_formed": "C#Cc1ccc(C(C)c2ccnnn2)cc1[O] + [c]1cnc[nH]1", "bond_dissociation_enthalpy_kcal_per_mol": 83.3}
{"bond": "N-H", "radicals_formed": "C#Cc1ccc(C(C)c2ccnnn2)cc1OC1=CN=C[N]1 + hydrogen atom, [H]", "bond_dissociation_enthalpy_kcal_per_mol": 84.0}
{"bond": "C-C", "radicals_formed": "C#Cc1ccc([CH]C)cc1Oc1cnc[nH]1 + [c]1ccnnn1", "bond_dissociation_enthalpy_kcal_per_mol": 85.9}
{"bond": "C-C", "radicals_formed": "C#Cc1cc[c]cc1Oc1cnc[nH]1 + C[CH]c1ccnnn1", "bond_dissociation_enthalpy_kcal_per_mol": 90.0}
{"bond": "C-H", "radicals_formed": "C#Cc1ccc(C([CH2])c2ccnnn2)cc1Oc1cnc[nH]1 + hydrogen atom, [H]", "bond_dissociation_enthalpy_kcal_per_mol": 102.3}
{"bond": "C-H", "radicals_formed": "C#Cc1ccc(C(C)c2c[c]nnn2)cc1Oc1cnc[nH]1 + hydrogen atom, [H]", "bond_dissociation_enthalpy_kcal_per_mol": 107.6}
{"bond": "C-H", "radicals_formed": "C#Cc1ccc(C(C)c2[c]cnnn2)cc1Oc1cnc[nH]1 + hydrogen atom, [H]", "bond_dissociation_enthalpy_kcal_per_mol": 110.0}
{"bond": "C-H", "radicals_formed": "C#Cc1ccc(C(C)c2ccnnn2)[c]c1Oc1cnc[nH]1 + hydrogen atom, [H]", "bond_dissociation_enthalpy_kcal_per_mol": 111.2}
{"bond": "C-H", "radicals_formed": "C#Cc1c[c]c(C(C)c2ccnnn2)cc1Oc1cnc[nH]1 + hydrogen atom, [H]", "bond_dissociation_enthalpy_kcal_per_mol": 113.3}
{"bond": "C-H", "radicals_formed": "C#Cc1[c]cc(C(C)c2ccnnn2)cc1Oc1cnc[nH]1 + hydrogen atom, [H]", "bond_dissociation_enthalpy_kcal_per_mol": 114.2}
{"bond": "C-H", "radicals_formed": "C#Cc1ccc(C(C)c2ccnnn2)cc1Oc1cn[c][nH]1 + hydrogen atom, [H]", "bond_dissociation_enthalpy_kcal_per_mol": 116.5}
{"bond": "C-H", "radicals_formed": "C#Cc1ccc(C(C)c2ccnnn2)cc1Oc1[c]nc[nH]1 + hydrogen atom, [H]", "bond_dissociation_enthalpy_kcal_per_mol": 117.5}
{"bond": "C-H", "radicals_formed": "[C]#Cc1ccc(C(C)c2ccnnn2)cc1Oc1cnc[nH]1 + hydrogen atom, [H]", "bond_dissociation_enthalpy_kcal_per_mol": 129.7}
{"bond": "C-C", "radicals_formed": "[C]#C + CC(c1cc[c]c(Oc2cnc[nH]2)c1)c1ccnnn1", "bond_dissociation_enthalpy_kcal_per_mol": 141.3}

## C#Cc1ccc(C=Cc2ccc(S(N)(=O)=O)nc2N)cc1C

{"bond": "N-S", "radicals_formed": "C#Cc1ccc(C=Cc2ccc([S](=O)=O)nc2N)cc1C + amino radical, [NH2]", "bond_dissociation_enthalpy_kcal_per_mol": 76.9}
{"bond": "C-S", "radicals_formed": "C#Cc1ccc(C=Cc2cc[c]nc2N)cc1C + N[S](=O)=O", "bond_dissociation_enthalpy_kcal_per_mol": 79.3}
{"bond": "C-H", "radicals_formed": "C#Cc1ccc(C=Cc2ccc(S(N)(=O)=O)nc2N)cc1[CH2] + hydrogen atom, [H]", "bond_dissociation_enthalpy_kcal_per_mol": 89.2}
{"bond": "N-H", "radicals_formed": "C#Cc1ccc(C=Cc2ccc(S(N)(=O)=O)nc2[NH])cc1C + hydrogen atom, [H]", "bond_dissociation_enthalpy_kcal_per_mol": 94.1}
{"bond": "C-H", "radicals_formed": "C#Cc1ccc(C=[C]c2ccc(S(N)(=O)=O)nc2N)cc1C + hydrogen atom, [H]", "bond_dissociation_enthalpy_kcal_per_mol": 100.5}
{"bond": "C-H", "radicals_formed": "C#Cc1ccc([C]=Cc2ccc(S(N)(=O)=O)nc2N)cc1C + hydrogen atom, [H]", "bond_dissociation_enthalpy_kcal_per_mol": 103.6}
{"bond": "C-C", "radicals_formed": "C#Cc1[c]cc(C=Cc2ccc(S(N)(=O)=O)nc2N)cc1 + methyl radical, [CH3]", "bond_dissociation_enthalpy_kcal_per_mol": 105.6}
{"bond": "C-N", "radicals_formed": "C#Cc1ccc(C=Cc2[c]nc(S(N)(=O)=O)cc2)cc1C + amino radical, [NH2]", "bond_dissociation_enthalpy_kcal_per_mol": 106.4}
{"bond": "N-H", "radicals_formed": "C#Cc1ccc(C=Cc2ccc(S([NH])(=O)=O)nc2N)cc1C + hydrogen atom, [H]", "bond_dissociation_enthalpy_kcal_per_mol": 106.8}
{"bond": "C-H", "radicals_formed": "C#Cc1ccc(C=Cc2ccc(S(N)(=O)=O)nc2N)[c]c1C + hydrogen atom, [H]", "bond_dissociation_enthalpy_kcal_per_mol": 112.1}
{"bond": "C-H", "radicals_formed": "C#Cc1c[c]c(C=Cc2ccc(S(N)(=O)=O)nc2N)cc1C + hydrogen atom, [H]", "bond_dissociation_enthalpy_kcal_per_mol": 112.5}
{"bond": "C-H", "radicals_formed": "C#Cc1ccc(C=Cc2[c]cc(S(N)(=O)=O)nc2N)cc1C + hydrogen atom, [H]", "bond_dissociation_enthalpy_kcal_per_mol": 112.5}
{"bond": "C-H", "radicals_formed": "C#Cc1[c]cc(C=Cc2ccc(S(N)(=O)=O)nc2N)cc1C + hydrogen atom, [H]", "bond_dissociation_enthalpy_kcal_per_mol": 113.8}
{"bond": "C-H", "radicals_formed": "C#Cc1ccc(C=Cc2c[c]c(S(N)(=O)=O)nc2N)cc1C + hydrogen atom, [H]", "bond_dissociation_enthalpy_kcal_per_mol": 116.4}
{"bond": "C-C", "radicals_formed": "[CH]=Cc1ccc(C#C)c(C)c1 + Nc1[c]ccc(S(N)(=O)=O)n1", "bond_dissociation_enthalpy_kcal_per_mol": 118.2}
{"bond": "C-C", "radicals_formed": "C#Cc1cc[c]cc1C + [CH]=Cc1ccc(S(N)(=O)=O)nc1N", "bond_dissociation_enthalpy_kcal_per_mol": 118.6}
{"bond": "C-H", "radicals_formed": "[C]#Cc1ccc(C=Cc2ccc(S(N)(=O)=O)nc2N)cc1C + hydrogen atom, [H]", "bond_dissociation_enthalpy_kcal_per_mol": 129.2}
{"bond": "C-C", "radicals_formed": "[C]#C + Cc1[c]ccc(C=Cc2ccc(S(N)(=O)=O)nc2N)c1", "bond_dissociation_enthalpy_kcal_per_mol": 140.9}